Bond lengths and angles (computed, gas phase, atoms numbered as in the SMILES, hydrogens last):

COc1ccc(OC(F)(F)F)c(Cl)c1S(N)(=O)=O:

| bond | length (Å) |
| --- | --- |
| C1-O2 | 1.419 |
| O2-C3 | 1.351 |
| C3:C4 | 1.389 |
| C4:C5 | 1.387 |
| C5:C6 | 1.378 |
| C6-O7 | 1.390 |
| O7-C8 | 1.352 |
| C8-F9 | 1.337 |
| C8-F10 | 1.329 |
| C8-F11 | 1.317 |
| C6:C12 | 1.400 |
| C12-Cl13 | 1.713 |
| C12:C14 | 1.397 |
| C14-S15 | 1.786 |
| S15-N16 | 1.637 |
| S15=O17 | 1.424 |
| S15=O18 | 1.422 |
| C14:C3 | 1.411 |
| C1-H19 | 1.084 |
| C1-H20 | 1.090 |
| C1-H21 | 1.090 |
| C4-H22 | 1.077 |
| C5-H23 | 1.079 |
| N16-H24 | 1.008 |
| N16-H25 | 1.010 |

| angle | value (degrees) |
| --- | --- |
| C1-O2-C3 | 117.6 |
| O2-C3-C4 | 123.0 |
| O2-C3-C14 | 116.4 |
| C4-C3-C14 | 120.6 |
| C3-C4-C5 | 119.7 |
| C4-C5-C6 | 120.1 |
| C5-C6-O7 | 119.6 |
| C5-C6-C12 | 121.2 |
| O7-C6-C12 | 119.1 |
| C6-O7-C8 | 116.1 |
| O7-C8-F9 | 112.1 |
| O7-C8-F10 | 112.7 |
| O7-C8-F11 | 107.6 |
| F9-C8-F10 | 106.9 |

CN(C)CC(=O)OCc1ccc(Cl)cc1:

| bond | length (Å) |
| --- | --- |
| C1-N2 | 1.453 |
| N2-C3 | 1.453 |
| N2-C4 | 1.437 |
| C4-C5 | 1.521 |
| C5=O6 | 1.204 |
| C5-O7 | 1.347 |
| O7-C8 | 1.444 |
| C8-C9 | 1.500 |
| C9:C10 | 1.392 |
| C10:C11 | 1.390 |
| C11:C12 | 1.388 |
| C12-Cl13 | 1.731 |
| C12:C14 | 1.389 |
| C14:C15 | 1.388 |
| C15:C9 | 1.395 |
| C1-H16 | 1.095 |
| C1-H17 | 1.090 |
| C1-H18 | 1.089 |
| C3-H19 | 1.095 |
| C3-H20 | 1.090 |
| C3-H21 | 1.089 |
| C4-H22 | 1.092 |
| C4-H23 | 1.092 |
| C8-H24 | 1.087 |
| C8-H25 | 1.087 |
| C10-H26 | 1.081 |
| C11-H27 | 1.080 |
| C14-H28 | 1.080 |
| C15-H29 | 1.082 |

| angle | value (degrees) |
| --- | --- |
| C1-N2-C3 | 112.3 |
| C1-N2-C4 | 113.9 |
| C3-N2-C4 | 113.5 |
| N2-C4-C5 | 116.9 |
| C4-C5-O6 | 126.3 |
| C4-C5-O7 | 110.0 |
| O6-C5-O7 | 123.8 |
| C5-O7-C8 | 115.3 |
| O7-C8-C9 | 111.3 |
| C8-C9-C10 | 120.9 |
| C8-C9-C15 | 120.0 |
| C10-C9-C15 | 119.1 |
| C9-C10-C11 | 120.7 |
| C10-C11-C12 | 119.1 |

O=C(O)[C@@H]1CCCC[C@H](S(=O)(=O)c2ccccc2)SC1:

| bond | length (Å) |
| --- | --- |
| O1=C2 | 1.204 |
| C2-O3 | 1.349 |
| C2-C4 | 1.511 |
| C4-C5 | 1.539 |
| C5-C6 | 1.537 |
| C6-C7 | 1.529 |
| C7-C8 | 1.527 |
| C8-C9 | 1.522 |
| C9-S10 | 1.818 |
| S10=O11 | 1.432 |
| S10=O12 | 1.437 |
| S10-C13 | 1.761 |
| C13:C14 | 1.392 |
| C14:C15 | 1.390 |
| C15:C16 | 1.392 |
| C16:C17 | 1.392 |
| C17:C18 | 1.390 |
| C9-S19 | 1.808 |
| S19-C20 | 1.813 |
| C20-C4 | 1.528 |
| C18:C13 | 1.392 |
| O3-H21 | 0.966 |
| C4-H22 | 1.092 |
| C5-H23 | 1.094 |
| C5-H24 | 1.090 |
| C6-H25 | 1.089 |
| C6-H26 | 1.091 |
| C7-H27 | 1.093 |
| C7-H28 | 1.093 |
| C8-H29 | 1.091 |
| C8-H30 | 1.090 |
| C9-H31 | 1.095 |
| C14-H32 | 1.080 |
| C15-H33 | 1.081 |
| C16-H34 | 1.081 |
| C17-H35 | 1.080 |
| C18-H36 | 1.081 |
| C20-H37 | 1.090 |
| C20-H38 | 1.088 |

| angle | value (degrees) |
| --- | --- |
| O1-C2-O3 | 122.5 |
| O1-C2-C4 | 125.4 |
| O3-C2-C4 | 112.1 |
| C2-C4-C5 | 107.1 |
| C2-C4-C20 | 108.0 |
| C5-C4-C20 | 116.5 |
| C4-C5-C6 | 114.9 |
| C5-C6-C7 | 114.4 |
| C6-C7-C8 | 117.4 |
| C7-C8-C9 | 115.1 |
| C8-C9-S10 | 111.6 |
| C8-C9-S19 | 117.6 |
| S10-C9-S19 | 110.4 |
| C9-S10-O11 | 107.3 |